Computed geometry and vibrations of COc1ccc(C[C@H](O)[C@@H](O)C2CC2)cc1, C13H18O3 (isolated molecules, Å, at the energy minimum)

Frequencies (harmonic, cm-1): 30, 32, 36, 78, 91, 106, 142, 165, 226, 246, 268, 273, 290, 308, 343, 358, 365, 424, 436, 466, 477, 498, 539, 571, 647, 684, 730, 773, 782, 823, 832, 841, 856, 859, 886, 947, 950, 962, 978, 990, 1032, 1046, 1062, 1080, 1083, 1084, 1115, 1128, 1146, 1162, 1183, 1195, 1201, 1208, 1214, 1219, 1226, 1237, 1286, 1296, 1326, 1336, 1345, 1355, 1375, 1398, 1432, 1453, 1470, 1474, 1480, 1494, 1506, 1518, 1519, 1555, 1629, 1666, 3013, 3021, 3050, 3064, 3088, 3103, 3138, 3146, 3158, 3170, 3172, 3178, 3205, 3218, 3228, 3242, 3789, 3840
Zero-point energy: 7.914 eV
Entropy at 298.15 K (vibrations below 60 cm^-1 counted as 60): 531.3 J/(mol K)
Rotational constants (GHz): 0.874, 0.269, 0.242

34
C13H18O3
C 1.1675 -1.4737 0.8260
C -0.0230 0.2840 2.2155
C 1.8070 -3.2371 -0.9426
H -3.4390 1.4498 -0.7520
C 1.1682 -2.9034 0.3797
C 0.2431 1.8810 0.2775
H -0.1691 -4.2471 -0.7734
H 2.2197 -2.4210 -1.5191
H 0.9456 -0.8336 -0.0355
H -0.8201 -1.6106 1.5800
C -0.2470 2.5574 -0.8414
C -1.9013 0.9019 0.6520
H -1.9960 4.2761 -3.8142
H 1.2818 2.0095 0.5556
C 0.1374 -1.2089 1.9169
H -0.9906 4.7057 -2.4133
O 2.4292 -1.0993 1.3885
H -2.5579 0.2665 1.2332
H 1.4176 -1.7572 3.2331
H 0.4133 3.2003 -1.4025
C 0.3112 -3.2817 -0.7904
C -1.3581 3.8836 -3.0297
H 0.9457 0.6867 2.5140
H 2.3363 -4.1729 -1.0322
O -2.1648 3.0016 -2.2759
H 1.2653 -3.6298 1.1747
H -0.5109 3.3613 -3.4777
H -0.2597 -2.4948 -1.2623
C -0.5647 1.0487 1.0407
H 3.1115 -1.5421 0.8796
C -1.5778 2.3938 -1.2093
H -0.6950 0.3706 3.0702
C -2.4057 1.5590 -0.4556
O 0.4801 -1.9241 3.0898